Conformers, calculated (gas phase, atoms numbered as in the SMILES, hydrogens last, ±0.1 kcal/mol):

O=CC[C@@H](Br)C(F)(F)F:

| conformer | shape | ΔE (kcal/mol) |
| --- | --- | --- |
| 1 | O1-C2-C3-C4 13°; C2-C3-C4-Br5 75°; C3-C4-C6-F7 -57° | 0.00 |
| 2 | O1-C2-C3-C4 -15°; C2-C3-C4-Br5 151°; C3-C4-C6-F7 174° | 1.16 |
| 3 | O1-C2-C3-C4 -146°; C2-C3-C4-Br5 62°; C3-C4-C6-F7 179° | 1.40 |
| 4 | O1-C2-C3-C4 142°; C2-C3-C4-Br5 168°; C3-C4-C6-F7 -59° | 2.36 |

O=CC[C@@H](Br)OC(F)(F)F:

| conformer | shape | ΔE (kcal/mol) |
| --- | --- | --- |
| 1 | O1-C2-C3-C4 -15°; C2-C3-C4-Br5 168°; C3-C4-O6-C7 152°; C4-O6-C7-F8 -55° | 0.00 |
| 2 | O1-C2-C3-C4 -111°; C2-C3-C4-Br5 177°; C3-C4-O6-C7 145°; C4-O6-C7-F8 179° | 1.32 |

O=CC[C@@H](Br)c1ccccc1:

| conformer | shape | ΔE (kcal/mol) |
| --- | --- | --- |
| 1 | O1-C2-C3-C4 -12°; C2-C3-C4-Br5 166°; C3-C4-C6-C7 116° | 0.00 |
| 2 | O1-C2-C3-C4 15°; C2-C3-C4-Br5 74°; C3-C4-C6-C7 -49° | 0.47 |
| 3 | O1-C2-C3-C4 -149°; C2-C3-C4-Br5 60°; C3-C4-C6-C7 132° | 0.92 |
| 4 | O1-C2-C3-C4 -111°; C2-C3-C4-Br5 178°; C3-C4-C6-C7 122° | 1.18 |
| 5 | O1-C2-C3-C4 138°; C2-C3-C4-Br5 177°; C3-C4-C6-C7 -40° | 1.32 |

O=CC[C@@H](Br)c1cccs1:

| conformer | shape | ΔE (kcal/mol) |
| --- | --- | --- |
| 1 | O1-C2-C3-C4 16°; C2-C3-C4-Br5 73°; C3-C4-C6-C7 134° | 0.00 |
| 2 | O1-C2-C3-C4 -12°; C2-C3-C4-Br5 167°; C3-C4-C6-C7 -41° | 0.43 |
| 3 | O1-C2-C3-C4 15°; C2-C3-C4-Br5 73°; C3-C4-C6-C7 -27° | 0.45 |
| 4 | O1-C2-C3-C4 -148°; C2-C3-C4-Br5 60°; C3-C4-C6-C7 137° | 0.62 |
| 5 | O1-C2-C3-C4 138°; C2-C3-C4-Br5 174°; C3-C4-C6-C7 -17° | 0.77 |

O=[N+]([O-])[C@@H](Br)CCCO:

| conformer | shape | ΔE (kcal/mol) |
| --- | --- | --- |
| 1 | O1-N2-C4-Br5 113°; N2-C4-C6-C7 56°; C4-C6-C7-C8 55°; C6-C7-C8-O9 51°; C7-C8-O9-H17 177° | 0.00 |
| 2 | O1-N2-C4-Br5 108°; N2-C4-C6-C7 60°; C4-C6-C7-C8 177°; C6-C7-C8-O9 -62°; C7-C8-O9-H17 180° | 0.17 |
| 3 | O1-N2-C4-Br5 96°; N2-C4-C6-C7 63°; C4-C6-C7-C8 79°; C6-C7-C8-O9 -62°; C7-C8-O9-H17 -176° | 0.31 |
| 4 | O1-N2-C4-Br5 105°; N2-C4-C6-C7 173°; C4-C6-C7-C8 -78°; C6-C7-C8-O9 62°; C7-C8-O9-H17 -180° | 0.70 |
| 5 | O1-N2-C4-Br5 110°; N2-C4-C6-C7 59°; C4-C6-C7-C8 176°; C6-C7-C8-O9 -61°; C7-C8-O9-H17 -74° | 0.76 |

O=[N+]([O-])[C@@H](Br)CCc1ccccc1:

| conformer | shape | ΔE (kcal/mol) |
| --- | --- | --- |
| 1 | O1-N2-C4-Br5 108°; N2-C4-C6-C7 62°; C4-C6-C7-C8 63°; C6-C7-C8-C9 75° | 0.00 |
| 2 | O1-N2-C4-Br5 -74°; N2-C4-C6-C7 174°; C4-C6-C7-C8 -58°; C6-C7-C8-C9 105° | 0.50 |
| 3 | O1-N2-C4-Br5 108°; N2-C4-C6-C7 60°; C4-C6-C7-C8 179°; C6-C7-C8-C9 86° | 1.00 |
| 4 | O1-N2-C4-Br5 110°; N2-C4-C6-C7 173°; C4-C6-C7-C8 -179°; C6-C7-C8-C9 90° | 1.70 |
| 5 | O1-N2-C4-Br5 -80°; N2-C4-C6-C7 75°; C4-C6-C7-C8 -67°; C6-C7-C8-C9 103° | 2.21 |